## Calculated reaction energies (isolated molecules, 298.15 K, machine-learned potential, ±0.6 kcal/mol)

reaction: type, heat of reaction (kcal/mol), ΔG (kcal/mol)
O=CC1CCN(S)C1 + ClCl ⇌ O=CC1CN(S)CC1Cl + Cl: chlorination of a saturated carbon, -29.0, -28.4
O=CC1CCN(S)C1 + CO ⇌ COC(O)C1CCN(S)C1: addition of methanol to the carbonyl group, -13.1, 0.2
O=CC1CCN(S)C1 + NO ⇌ ON=CC1CCN(S)C1 + O: oxime formation, -12.9, -11.4
O=CC1CCN(S)C1 + OO ⇌ O=C(O)C1CCN(S)C1 + O: oxidation of the C(=O)-H group with hydrogen peroxide, -88.5, -87.0
O=CC1CCN(S)C1 + C ⇌ C=O + CC1CCN(S)C1: exchange of groups with methane, 10.2, 9.1
O=CC1CCN(S)C1 + ClCl ⇌ O=CC1CC(Cl)N(S)C1 + Cl: chlorination of a saturated carbon, -32.2, -31.8
O=CC1CCN(S)C1 + [H][H] ⇌ OCC1CCN(S)C1: hydrogenation of the C=O bond, -17.7, -8.9
O=CC1CCN(S)C1 + O ⇌ OC(O)C1CCN(S)C1: hydration of the carbonyl group, -9.8, 2.5
O=C1OCC(c2ccc(F)cc2)C1[N+](=O)[O-] + ClCl ⇌ O=C1OCC(Cl)(c2ccc(F)cc2)C1[N+](=O)[O-] + Cl: chlorination of a saturated carbon, -26.3, -25.1
O=C1OCC(c2ccc(F)cc2)C1[N+](=O)[O-] + 3 [H][H] ⇌ NC1C(=O)OCC1c1ccc(F)cc1 + 2 O: reduction of the nitro group with hydrogen, -110.5, -107.3
O=C1OCC(c2ccc(F)cc2)C1[N+](=O)[O-] + ClCl ⇌ O=C1OCC(c2ccc(F)c(Cl)c2)C1[N+](=O)[O-] + Cl: chlorination of the aromatic ring, -26.1, -25.4
O=C1OCC(c2ccc(F)cc2)C1[N+](=O)[O-] + ClCl ⇌ O=C1OC(Cl)C(c2ccc(F)cc2)C1[N+](=O)[O-] + Cl: chlorination of a saturated carbon, -29.0, -28.2
O=C1OCC(c2ccc(F)cc2)C1[N+](=O)[O-] + ClCl ⇌ O=C1OCC(c2ccc(F)cc2Cl)C1[N+](=O)[O-] + Cl: chlorination of the aromatic ring, -28.2, -27.1
O=C1OCC(c2ccc(F)cc2)C1[N+](=O)[O-] + O[N+](=O)[O-] ⇌ O=C1OCC(c2ccc(F)cc2[N+](=O)[O-])C1[N+](=O)[O-] + O: nitration of the aromatic ring with nitric acid, -25.3, -23.1
O=C1OCC(c2ccc(F)cc2)C1[N+](=O)[O-] + O[N+](=O)[O-] ⇌ O=C1OCC(c2ccc(F)c([N+](=O)[O-])c2)C1[N+](=O)[O-] + O: nitration of the aromatic ring with nitric acid, -21.2, -19.6